Reaction energies (calculated, gas phase, 298.15 K, machine-learned potential, ±3 kJ/mol)

reaction	type	heat of reaction (kJ/mol)	ΔG (kJ/mol)
Cc1cc2cccc(C=O)c2[nH]1 + chlorine, ClCl = Cc1cc2cc(Cl)cc(C=O)c2[nH]1 + hydrogen chloride, Cl	chlorination of the aromatic ring	-120	-118